## Conformers of O=C(NC1CCCCCCC1)n1cccc1, computed (isolated molecules, atoms numbered as in the SMILES, hydrogens last, machine-learned potential, ±0.1 kcal/mol)

conformer: shape, ΔE (kcal/mol)
1: O1-C2-N3-C4 6°; C2-N3-C4-C5 76°; O1-C2-N12-C13 169°, 0.00
2: O1-C2-N3-C4 -7°; C2-N3-C4-C5 151°; O1-C2-N12-C13 12°, 0.14
3: O1-C2-N3-C4 5°; C2-N3-C4-C5 75°; O1-C2-N12-C13 168°, 0.21
4: O1-C2-N3-C4 6°; C2-N3-C4-C5 -158°; O1-C2-N12-C13 169°, 1.62
5: O1-C2-N3-C4 7°; C2-N3-C4-C5 81°; O1-C2-N12-C13 -12°, 2.07